## Computed conformers (isolated molecules, atoms numbered as in the SMILES, hydrogens last, from a machine-learned potential, ±0.4 kJ/mol)

### CNC[C@H](C)c1cc(COc2cscn2)c(C(F)(F)F)cc1F

conformer: shape, ΔE (kJ/mol)
- 1: C1-N2-C3-C4 177°; N2-C3-C4-C5 179°; C3-C4-C6-C7 45°; C7-C8-C9-O10 -15°; C8-C9-O10-C11 -74°, 0.0
- 2: C1-N2-C3-C4 73°; N2-C3-C4-C5 176°; C3-C4-C6-C7 53°; C7-C8-C9-O10 -20°; C8-C9-O10-C11 -65°, 5.9
- 3: C1-N2-C3-C4 177°; N2-C3-C4-C5 -65°; C3-C4-C6-C7 60°; C7-C8-C9-O10 -23°; C8-C9-O10-C11 -71°, 7.4
- 4: C1-N2-C3-C4 -77°; N2-C3-C4-C5 -59°; C3-C4-C6-C7 69°; C7-C8-C9-O10 -18°; C8-C9-O10-C11 -69°, 8.0
- 5: C1-N2-C3-C4 59°; N2-C3-C4-C5 178°; C3-C4-C6-C7 -119°; C7-C8-C9-O10 -17°; C8-C9-O10-C11 -73°, 8.7

### C[C@H](N)C(=O)OCCl

- 1: C1-C2-N3-H13 180°; C1-C2-C4-O5 104°; C2-C4-O6-C7 174°; C4-O6-C7-Cl8 -84°, 0.0
- 2: C1-C2-N3-H13 180°; C1-C2-C4-O5 107°; C2-C4-O6-C7 -179°; C4-O6-C7-Cl8 85°, 1.0
- 3: C1-C2-N3-H13 78°; C1-C2-C4-O5 139°; C2-C4-O6-C7 -174°; C4-O6-C7-Cl8 84°, 6.0
- 4: C1-C2-N3-H13 -63°; C1-C2-C4-O5 111°; C2-C4-O6-C7 179°; C4-O6-C7-Cl8 -175°, 7.9
- 5: C1-C2-N3-H13 -59°; C1-C2-C4-O5 -24°; C2-C4-O6-C7 177°; C4-O6-C7-Cl8 176°, 13.8

16
C[C@H](N)C(=O)OCCl conformer 1, 0.0 kJ/mol
C 1.7716 0.0056 -0.5643
C 0.3499 -0.2481 -1.0556
N 0.1176 0.4742 -2.2884
C -0.6175 0.1292 0.0509
O -1.2924 1.1196 0.0891
O -0.6109 -0.8118 1.0379
C -1.3699 -0.4977 2.1750
Cl -0.4431 0.5258 3.2955
H 1.9755 -0.5435 0.3517
H 2.4722 -0.3007 -1.3362
H 1.9136 1.0692 -0.3697
H 0.2262 -1.3154 -1.2434
H -0.8216 0.3062 -2.6241
H 0.1732 1.4694 -2.1083
H -2.2669 0.0485 1.9088
H -1.5775 -1.4307 2.6811

16
C[C@H](N)C(=O)OCCl conformer 2, 1.0 kJ/mol
C 1.0179 -1.5886 -0.4341
C -0.3055 -0.8580 -0.6362
N -0.6589 -0.8562 -2.0396
C -0.1946 0.5362 -0.0449
O -0.1047 1.5590 -0.6641
O -0.1803 0.4811 1.3169
C -0.0988 1.7199 1.9709
Cl -1.7096 2.4448 2.1689
H 1.8107 -1.0825 -0.9864
H 1.2932 -1.6208 0.6172
H 0.9279 -2.6020 -0.8156
H -1.0849 -1.3785 -0.0784
H -1.5391 -0.3776 -2.1794
H 0.0301 -0.3259 -2.5594
H 0.2950 1.5274 2.9596
H 0.5018 2.4219 1.4048

16
C[C@H](N)C(=O)OCCl conformer 3, 6.0 kJ/mol
C -1.6422 0.8752 0.2942
C -0.2808 0.9596 -0.3811
N -0.4339 1.2921 -1.7871
C 0.4973 -0.3322 -0.2909
O 1.1446 -0.8162 -1.1766
O 0.4158 -0.8717 0.9552
C 1.2071 -2.0111 1.1667
Cl 2.8725 -1.5618 1.5958
H -1.5454 0.6656 1.3560
H -2.1604 1.8248 0.1718
H -2.2432 0.0998 -0.1767
H 0.3370 1.6809 0.1733
H -0.6235 2.2780 -1.8963
H 0.4146 1.0730 -2.2921
H 0.7817 -2.5327 2.0133
H 1.2588 -2.6231 0.2743

16
C[C@H](N)C(=O)OCCl conformer 4, 7.9 kJ/mol
C -1.4374 -0.8395 -0.8978
C -0.0644 -1.0974 -0.2868
N -0.1071 -2.2772 0.5499
C 0.3963 0.1467 0.4551
O 0.5072 0.2564 1.6482
O 0.6627 1.1554 -0.4047
C 1.0722 2.3557 0.2312
Cl 1.2287 3.5804 -1.0212
H -1.4127 0.0143 -1.5698
H -2.1683 -0.6434 -0.1122
H -1.7524 -1.7234 -1.4460
H 0.6506 -1.2657 -1.0937
H -0.7392 -2.1174 1.3250
H 0.7994 -2.4480 0.9650
H 2.0365 2.2216 0.7091
H 0.3278 2.6815 0.9488

### NC(=O)C1CCN(/C=C/[C@H]2CCCCO2)CC1

- 1: H18-N1-C2-O3 2°; N1-C2-C4-C5 -128°; C6-N7-C8-C9 -7°; C8-C9-C10-C11 -152°; C9 on C10 axial, 0.0
- 2: H18-N1-C2-O3 -163°; N1-C2-C4-C5 -88°; C6-N7-C8-C9 12°; C8-C9-C10-C11 -118°; C9 on C10 equatorial, 5.0
- 3: H18-N1-C2-O3 9°; N1-C2-C4-C5 -38°; C6-N7-C8-C9 -152°; C8-C9-C10-C11 -1°; C9 on C10 equatorial, 8.6
- 4: H18-N1-C2-O3 2°; N1-C2-C4-C5 153°; C6-N7-C8-C9 -156°; C8-C9-C10-C11 124°; C9 on C10 equatorial, 10.9
- 5: H18-N1-C2-O3 -163°; N1-C2-C4-C5 37°; C6-N7-C8-C9 -6°; C8-C9-C10-C11 -123°; C9 on C10 equatorial, 11.8